Reaction thermochemistry, calculated (isolated molecules, 298.15 K, ±0.4 to 1 kcal/mol)

reaction	type	reaction enthalpy (kcal/mol)	Gibbs energy of reaction (kcal/mol)
C=C(N)C1OC1Cl + hydrogen chloride (Cl) ⇌ C=C(N)C1CO1 + chlorine (ClCl)	reverse of the chlorination of a saturated carbon	28.1	27.9
C=CN + methyloxirane (CC1CO1) ⇌ C=C(N)C1CO1 + methane (C)	reverse of the exchange of groups with methane	-7.7	-5.4
NC(Br)(CBr)C1CO1 ⇌ C=C(N)C1CO1 + bromine (BrBr)	reverse of the addition of bromine to the C=C bond	26.4	15.1
CC(N)(O)C1CO1 ⇌ C=C(N)C1CO1 + water (O)	reverse of the addition of water to the C=C bond	13.6	2.2
NC(CO)C1CO1 ⇌ C=C(N)C1CO1 + water (O)	reverse of the addition of water to the C=C bond	2.7	-8.3
NC1(C2CO2)CC=CCC1 ⇌ C=C(N)C1CO1 + 1,3-butadiene (C=CC=C)	reverse of the Diels-Alder reaction with 1,3-butadiene	34.7	19.8
NC(CBr)C1CO1 ⇌ C=C(N)C1CO1 + hydrogen bromide (Br)	reverse of the addition of hydrogen bromide to the C=C bond	9.9	-0.5
CC(N)(Br)C1CO1 ⇌ C=C(N)C1CO1 + hydrogen bromide (Br)	reverse of the addition of hydrogen bromide to the C=C bond	17.5	6.8
OC(CCl)C1CO1 ⇌ C=C(O)C1CO1 + hydrogen chloride (Cl)	reverse of the addition of hydrogen chloride to the C=C bond	9.5	-0.9
OC(Br)(CBr)C1CO1 ⇌ C=C(O)C1CO1 + bromine (BrBr)	reverse of the addition of bromine to the C=C bond	26.5	15.2
CC(O)C1CO1 ⇌ C=C(O)C1CO1 + hydrogen ([H][H])	reverse of the hydrogenation of the C=C bond	26.2	17.7
CC(O)(Cl)C1CO1 ⇌ C=C(O)C1CO1 + hydrogen chloride (Cl)	reverse of the addition of hydrogen chloride to the C=C bond	16.7	5.9
CC(O)(Br)C1CO1 ⇌ C=C(O)C1CO1 + hydrogen bromide (Br)	reverse of the addition of hydrogen bromide to the C=C bond	18.0	7.2
OC(CBr)C1CO1 ⇌ C=C(O)C1CO1 + hydrogen bromide (Br)	reverse of the addition of hydrogen bromide to the C=C bond	11.4	1.0
C=C(O)C1(Cl)CO1 + hydrogen chloride (Cl) ⇌ C=C(O)C1CO1 + chlorine (ClCl)	reverse of the chlorination of a saturated carbon	28.4	27.7
vinyl alcohol (C=CO) + methyloxirane (CC1CO1) ⇌ C=C(O)C1CO1 + methane (C)	reverse of the exchange of groups with methane	-7.6	-5.2
C=C(OC(F)(F)F)C(O)CO ⇌ C=C(OC(F)(F)F)C1CO1 + water (O)	reverse of the opening of the epoxide with water	22.2	11.4
CC(OC(F)(F)F)C1CO1 ⇌ C=C(OC(F)(F)F)C1CO1 + hydrogen ([H][H])	reverse of the hydrogenation of the C=C bond	31.7	23.4
C=COC(F)(F)F + methyloxirane (CC1CO1) ⇌ C=C(OC(F)(F)F)C1CO1 + methane (C)	reverse of the exchange of groups with methane	-3.9	-1.2
FC(F)(F)OC1(C2CO2)CC=CCC1 ⇌ C=C(OC(F)(F)F)C1CO1 + 1,3-butadiene (C=CC=C)	reverse of the Diels-Alder reaction with 1,3-butadiene	40.5	25.0
C=C(OC(F)(F)F)C1OC1Cl + hydrogen chloride (Cl) ⇌ C=C(OC(F)(F)F)C1CO1 + chlorine (ClCl)	reverse of the chlorination of a saturated carbon	29.4	28.8
FC(F)(F)OC(Br)(CBr)C1CO1 ⇌ C=C(OC(F)(F)F)C1CO1 + bromine (BrBr)	reverse of the addition of bromine to the C=C bond	21.3	9.4
FC(F)(F)OC(CBr)C1CO1 ⇌ C=C(OC(F)(F)F)C1CO1 + hydrogen bromide (Br)	reverse of the addition of hydrogen bromide to the C=C bond	15.5	4.8
C=C(OC(F)(F)F)C1(Cl)CO1 + hydrogen chloride (Cl) ⇌ C=C(OC(F)(F)F)C1CO1 + chlorine (ClCl)	reverse of the chlorination of a saturated carbon	28.4	27.4
C=C(S)C(O)CO ⇌ C=C(S)C1CO1 + water (O)	reverse of the opening of the epoxide with water	22.7	11.8
C=CS + methyloxirane (CC1CO1) ⇌ C=C(S)C1CO1 + methane (C)	reverse of the exchange of groups with methane	-5.0	-3.3
CC(O)(S)C1CO1 ⇌ C=C(S)C1CO1 + water (O)	reverse of the addition of water to the C=C bond	14.6	2.8
SC(Br)(CBr)C1CO1 ⇌ C=C(S)C1CO1 + bromine (BrBr)	reverse of the addition of bromine to the C=C bond	24.6	12.7
CC(S)C1CO1 ⇌ C=C(S)C1CO1 + hydrogen ([H][H])	reverse of the hydrogenation of the C=C bond	29.6	20.8
CC(S)(Br)C1CO1 ⇌ C=C(S)C1CO1 + hydrogen bromide (Br)	reverse of the addition of hydrogen bromide to the C=C bond	16.2	4.8
C=C(S)C1(Cl)CO1 + hydrogen chloride (Cl) ⇌ C=C(S)C1CO1 + chlorine (ClCl)	reverse of the chlorination of a saturated carbon	29.9	29.0
SC1(C2CO2)CC=CCC1 ⇌ C=C(S)C1CO1 + 1,3-butadiene (C=CC=C)	reverse of the Diels-Alder reaction with 1,3-butadiene	39.2	23.7
C=C(SC)C(O)CO ⇌ C=C(SC)C1CO1 + water (O)	reverse of the opening of the epoxide with water	21.4	10.2
CSC(C)(Br)C1CO1 ⇌ C=C(SC)C1CO1 + hydrogen bromide (Br)	reverse of the addition of hydrogen bromide to the C=C bond	16.9	5.4
C=C(SCCl)C1CO1 + hydrogen chloride (Cl) ⇌ C=C(SC)C1CO1 + chlorine (ClCl)	reverse of the chlorination of a saturated carbon	26.8	25.9
CSC(C)(Cl)C1CO1 ⇌ C=C(SC)C1CO1 + hydrogen chloride (Cl)	reverse of the addition of hydrogen chloride to the C=C bond	15.0	3.6
CSC(CCl)C1CO1 ⇌ C=C(SC)C1CO1 + hydrogen chloride (Cl)	reverse of the addition of hydrogen chloride to the C=C bond	12.0	1.0
C=C(C1CO1)S(C)=O + water (O) ⇌ C=C(SC)C1CO1 + hydrogen peroxide (OO)	reverse of the oxidation of the sulfur atom with hydrogen peroxide	51.5	49.5
CSC(CBr)C1CO1 ⇌ C=C(SC)C1CO1 + hydrogen bromide (Br)	reverse of the addition of hydrogen bromide to the C=C bond	15.1	4.4
C=C([SiH3])C1OC1Cl + hydrogen chloride (Cl) ⇌ C=C([SiH3])C1CO1 + chlorine (ClCl)	reverse of the chlorination of a saturated carbon	30.9	30.5
CC([SiH3])(Br)C1CO1 ⇌ C=C([SiH3])C1CO1 + hydrogen bromide (Br)	reverse of the addition of hydrogen bromide to the C=C bond	17.0	5.8
CC([SiH3])C1CO1 ⇌ C=C([SiH3])C1CO1 + hydrogen ([H][H])	reverse of the hydrogenation of the C=C bond	28.8	20.2
CC(O)([SiH3])C1CO1 ⇌ C=C([SiH3])C1CO1 + water (O)	reverse of the addition of water to the C=C bond	9.8	-1.9
[SiH3]C(CBr)C1CO1 ⇌ C=C([SiH3])C1CO1 + hydrogen bromide (Br)	reverse of the addition of hydrogen bromide to the C=C bond	15.3	4.5
C=C([SiH3])C1(Cl)CO1 + hydrogen chloride (Cl) ⇌ C=C([SiH3])C1CO1 + chlorine (ClCl)	reverse of the chlorination of a saturated carbon	31.1	30.1
[SiH3]C1(C2CO2)CC=CCC1 ⇌ C=C([SiH3])C1CO1 + 1,3-butadiene (C=CC=C)	reverse of the Diels-Alder reaction with 1,3-butadiene	37.0	21.4
C=C[SiH3] + methyloxirane (CC1CO1) ⇌ C=C([SiH3])C1CO1 + methane (C)	reverse of the exchange of groups with methane	-4.5	-2.7
C=C(c1ccc(C#N)cc1)C(O)CO ⇌ C=C(c1ccc(C#N)cc1)C1CO1 + water (O)	reverse of the opening of the epoxide with water	21.3	10.5
N#Cc1ccc(C2(C3CO3)CC=CCC2)cc1 ⇌ C=C(c1ccc(C#N)cc1)C1CO1 + 1,3-butadiene (C=CC=C)	reverse of the Diels-Alder reaction with 1,3-butadiene	37.1	21.5
N#Cc1ccc(C(Br)(CBr)C2CO2)cc1 ⇌ C=C(c1ccc(C#N)cc1)C1CO1 + bromine (BrBr)	reverse of the addition of bromine to the C=C bond	22.9	10.7
CC(Cl)(c1ccc(C#N)cc1)C1CO1 ⇌ C=C(c1ccc(C#N)cc1)C1CO1 + hydrogen chloride (Cl)	reverse of the addition of hydrogen chloride to the C=C bond	13.0	1.9
C=C(c1ccc(C#N)cc1[N+](=O)[O-])C1CO1 + water (O) ⇌ C=C(c1ccc(C#N)cc1)C1CO1 + nitric acid (O[N+](=O)[O-])	reverse of the nitration of the aromatic ring with nitric acid	23.3	22.0
C=C(c1ccc(C#N)cc1)C1OC1Cl + hydrogen chloride (Cl) ⇌ C=C(c1ccc(C#N)cc1)C1CO1 + chlorine (ClCl)	reverse of the chlorination of a saturated carbon	30.8	30.1
vinyloxirane (C=CC1CO1) + Cc1ccc(C#N)cc1 ⇌ C=C(c1ccc(C#N)cc1)C1CO1 + methane (C)	reverse of the exchange of groups with methane	-5.9	-2.8
CC(O)(c1ccc(C#N)cc1)C1CO1 ⇌ C=C(c1ccc(C#N)cc1)C1CO1 + water (O)	reverse of the addition of water to the C=C bond	12.5	0.7
C=Cc1ccc(C(F)(F)F)cc1 + methyloxirane (CC1CO1) ⇌ C=C(c1ccc(C(F)(F)F)cc1)C1CO1 + methane (C)	reverse of the exchange of groups with methane	-4.4	-1.8
C=C(c1ccc(C(F)(F)F)c(Cl)c1)C1CO1 + hydrogen chloride (Cl) ⇌ C=C(c1ccc(C(F)(F)F)cc1)C1CO1 + chlorine (ClCl)	reverse of the chlorination of the aromatic ring	26.1	25.3
C=C(c1ccc(C(F)(F)F)cc1)C1(Cl)CO1 + hydrogen chloride (Cl) ⇌ C=C(c1ccc(C(F)(F)F)cc1)C1CO1 + chlorine (ClCl)	reverse of the chlorination of a saturated carbon	28.6	27.7
CC(c1ccc(C(F)(F)F)cc1)C1CO1 ⇌ C=C(c1ccc(C(F)(F)F)cc1)C1CO1 + hydrogen ([H][H])	reverse of the hydrogenation of the C=C bond	27.8	19.0
C=C(c1ccc(C(F)(F)F)cc1Cl)C1CO1 + hydrogen chloride (Cl) ⇌ C=C(c1ccc(C(F)(F)F)cc1)C1CO1 + chlorine (ClCl)	reverse of the chlorination of the aromatic ring	26.9	26.2
FC(F)(F)c1ccc(C2(C3CO3)CC=CCC2)cc1 ⇌ C=C(c1ccc(C(F)(F)F)cc1)C1CO1 + 1,3-butadiene (C=CC=C)	reverse of the Diels-Alder reaction with 1,3-butadiene	37.0	21.3
CC(Br)(c1ccc(C(F)(F)F)cc1)C1CO1 ⇌ C=C(c1ccc(C(F)(F)F)cc1)C1CO1 + hydrogen bromide (Br)	reverse of the addition of hydrogen bromide to the C=C bond	14.6	3.0
CC(O)(c1ccc(C(F)(F)F)cc1)C1CO1 ⇌ C=C(c1ccc(C(F)(F)F)cc1)C1CO1 + water (O)	reverse of the addition of water to the C=C bond	12.5	0.6